Conformers, calculated (isolated molecules, atoms numbered as in the SMILES, hydrogens last, machine-learned potential, ±0.1 kcal/mol)

O=C(NC1CC1)N[C@@]12CCCC[C@H]1[C@@H]1SCS[C@@H]1CC2:

| conformer | shape | energy above the lowest (kcal/mol) |
| --- | --- | --- |
| 1 | O1-C2-N3-C4 163°; C2-N3-C4-C5 152°; O1-C2-N7-C8 14°; C2-N7-C8-C9 58°; N7 on C8 axial; C20 on C8 equatorial; C14 on C13 equatorial; N7 on C8 axial; C9 on C8 equatorial; C12 on C13 equatorial; S15 on C14 equatorial; S17 on C18 axial | 0.00 |
| 2 | O1-C2-N3-C4 -161°; C2-N3-C4-C5 -83°; O1-C2-N7-C8 0°; C2-N7-C8-C9 65°; N7 on C8 axial; C20 on C8 equatorial; C14 on C13 equatorial; N7 on C8 axial; C9 on C8 equatorial; C12 on C13 equatorial; S15 on C14 equatorial; S17 on C18 axial | 0.34 |
| 3 | O1-C2-N3-C4 8°; C2-N3-C4-C5 -152°; O1-C2-N7-C8 12°; C2-N7-C8-C9 57°; N7 on C8 axial; C20 on C8 equatorial; C14 on C13 equatorial; N7 on C8 axial; C9 on C8 equatorial; C12 on C13 equatorial; S15 on C14 equatorial; S17 on C18 axial | 2.58 |
| 4 | O1-C2-N3-C4 -10°; C2-N3-C4-C5 154°; O1-C2-N7-C8 0°; C2-N7-C8-C9 64°; N7 on C8 axial; C20 on C8 equatorial; C14 on C13 equatorial; N7 on C8 axial; C9 on C8 equatorial; C12 on C13 equatorial; S15 on C14 equatorial; S17 on C18 axial | 3.24 |
| 5 | O1-C2-N3-C4 -163°; C2-N3-C4-C5 -84°; O1-C2-N7-C8 -2°; C2-N7-C8-C9 -164°; N7 on C8 axial; C20 on C8 equatorial; C14 on C13 equatorial; N7 on C8 axial; C9 on C8 equatorial; C12 on C13 equatorial; S15 on C14 equatorial; S17 on C18 axial | 4.22 |

C#Cc1coc(C(=O)N[C@@H]2CC[C@@H](NC)C[C@@H]2C(C)C)c1C#C:

| conformer | shape | energy above the lowest (kcal/mol) |
| --- | --- | --- |
| 1 | O5-C6-C7-O8 -180°; C6-C7-N9-C10 -178°; C7-N9-C10-C11 -161°; C12-C13-N14-C15 -72°; C16-C17-C18-C19 159°; N9 on C10 equatorial; N14 on C13 equatorial; C18 on C17 axial | 0.00 |
| 2 | O5-C6-C7-O8 180°; C6-C7-N9-C10 179°; C7-N9-C10-C11 -89°; C12-C13-N14-C15 -65°; C16-C17-C18-C19 -42°; N9 on C10 axial; N14 on C13 axial; C18 on C17 equatorial | 0.03 |
| 3 | O5-C6-C7-O8 12°; C6-C7-N9-C10 -173°; C7-N9-C10-C11 -150°; C12-C13-N14-C15 -171°; C16-C17-C18-C19 63°; N9 on C10 equatorial; N14 on C13 equatorial; C18 on C17 axial | 0.66 |
| 4 | O5-C6-C7-O8 180°; C6-C7-N9-C10 -180°; C7-N9-C10-C11 -124°; C12-C13-N14-C15 -77°; C16-C17-C18-C19 177° | 1.69 |
| 5 | O5-C6-C7-O8 -179°; C6-C7-N9-C10 -177°; C7-N9-C10-C11 -158°; C12-C13-N14-C15 61°; C16-C17-C18-C19 39°; N9 on C10 equatorial; N14 on C13 equatorial; C18 on C17 axial | 1.86 |

O[C@@H]1NCCS1:

| conformer | shape | energy above the lowest (kcal/mol) |
| --- | --- | --- |
| 1 | H7-O1-C2-N3 86° | 0.00 |
| 2 | H7-O1-C2-N3 54° | 0.41 |
| 3 | H7-O1-C2-N3 88° | 1.10 |
| 4 | H7-O1-C2-N3 -78° | 2.28 |

C#CN(O)c1cc([C@@H](O)[C@@]2(NO)SCC[C@H]2F)ncn1:

| conformer | shape | energy above the lowest (kcal/mol) |
| --- | --- | --- |
| 1 | C2-N3-O4-H22 -174°; C2-N3-C5-C6 -6°; C6-C7-C8-O9 163°; C7-C8-O9-H25 8°; C7-C8-C10-N11 -55°; hydrogen bond O4-H···N20 1.92 Å; hydrogen bond O9-H···N18 1.93 Å | 0.00 |
| 2 | C2-N3-O4-H22 175°; C2-N3-C5-C6 6°; C6-C7-C8-O9 4°; C7-C8-O9-H25 167°; C7-C8-C10-N11 80°; hydrogen bond O4-H···N20 1.91 Å; hydrogen bond N11-H···N18 2.09 Å | 0.33 |
| 3 | C2-N3-O4-H22 176°; C2-N3-C5-C6 5°; C6-C7-C8-O9 158°; C7-C8-O9-H25 20°; C7-C8-C10-N11 -179°; hydrogen bond O4-H···N20 1.92 Å; hydrogen bond O9-H···N18 1.93 Å | 0.37 |
| 4 | C2-N3-O4-H22 -98°; C2-N3-C5-C6 -161°; C6-C7-C8-O9 166°; C7-C8-O9-H25 6°; C7-C8-C10-N11 -55°; hydrogen bond O9-H···N18 1.91 Å | 2.13 |
| 5 | C2-N3-O4-H22 99°; C2-N3-C5-C6 161°; C6-C7-C8-O9 5°; C7-C8-O9-H25 168°; C7-C8-C10-N11 80°; hydrogen bond N11-H···N18 2.09 Å | 2.64 |